Calculated electron affinities of radicals (isolated molecules, 298.15 K, ±3 kJ/mol):

radical: anion, electron affinity (kJ/mol)
[NH]C(=O)c1ccc2c(C3CC3)c[nH]c2c1: [NH-]C(=O)c1ccc2c(C3CC3)c[nH]c2c1, 283
NC(=O)c1ccc2c(c1)[N]C=C2C1CC1: NC(=O)c1ccc2c(C3CC3)c[n-]c2c1, 255